A relaxed molecule: computed positions (Å); atoms in the order of the SMILES, hydrogens last

## CCOC(=S)CBr

Bonds of each atom but hydrogen, with their lengths:
C1: C2 1.505, H8 1.088, H9 1.088, H10 1.089
C2: C1 1.505, O3 1.439, H11 1.090, H12 1.090
O3: C2 1.439, C4 1.325
C4: O3 1.325, S5 1.629, C6 1.499
S5: C4 1.629
C6: C4 1.499, Br7 1.946, H13 1.080, H14 1.085
Br7: C6 1.946

Double bond: C4=S5

{"atoms": ["C", "C", "O", "C", "S", "C", "Br", "H", "H", "H", "H", "H", "H", "H"],
 "positions": [[-0.85, -0.562, -2.058], [-0.738, 0.432, -0.933], [0.05, -0.188, 0.099], [0.28, 0.499, 1.208], [-0.29, 1.981, 1.57], [1.15, -0.294, 2.136], [2.972, -0.34, 1.453], [-1.35, -1.469, -1.725], [0.135, -0.826, -2.438], [-1.43, -0.127, -2.87], [-1.706, 0.701, -0.511], [-0.237, 1.352, -1.235], [1.193, 0.169, 3.111], [0.822, -1.327, 2.189]]}